Isomers (calculated, gas phase, 298.15 K, from a machine-learned potential, ±0.3 kcal/mol)

**C6H9NO3**

isomer: relative enthalpy (kcal/mol)
COC(=O)C1(/C=N\O)CC1: 2.0
COC(=O)C1(/C=N/O)CC1: 0.0

**C13H19BrN4O**

CC(=O)NC[C@@H](C)[C@]1(C)C[C@H](Br)Cc2ncnnc21: 3.8
CC(=O)NC[C@@H](C)[C@]1(C)C[C@@H](Br)Cc2ncnnc21: 3.7
CC(=O)NC[C@@H](C)[C@@]1(C)C[C@H](Br)Cc2ncnnc21: 1.8
CC(=O)NC[C@@H](C)[C@@]1(C)C[C@@H](Br)Cc2ncnnc21: 0.0

**C15H18O3**

CC(=O)O[C@@H]1C[C@@H](Cc2ccccc2)CCC1=O: 1.2
CC(=O)O[C@@H]1C[C@H](Cc2ccccc2)CCC1=O: 0.0